## Effects of one substituent, calculated (gas phase, 298.15 K, ±0.6 kcal/mol)

### Bond dissociation enthalpy

| substituent | molecule | product | bond dissociation enthalpy (kcal/mol) |
| --- | --- | --- | --- |
| formyl | CN(C)CNS(=O)(=O)c1cccc(C=O)c1 | CN(C)C[NH] + O=Cc1cccc([S](=O)=O)c1 | 75.1 |
| ethynyl | C#Cc1cccc(S(=O)(=O)NCN(C)C)c1 | C#Cc1cccc([S](=O)=O)c1 + CN(C)C[NH] | 75.1 |
| hydroxy | CN(C)CNS(=O)(=O)c1cccc(O)c1 | CN(C)C[NH] + O=[S](=O)c1cccc(O)c1 | 74.8 |
| trifluoromethyl | CN(C)CNS(=O)(=O)c1cccc(C(F)(F)F)c1 | CN(C)C[NH] + O=[S](=O)c1cccc(C(F)(F)F)c1 | 76.5 |
| aminomethyl | CN(C)CNS(=O)(=O)c1cccc(CN)c1 | CN(C)C[NH] + NCc1cccc([S](=O)=O)c1 | 74.5 |
| acetamido | CC(=O)Nc1cccc(S(=O)(=O)NCN(C)C)c1 | CC(=O)Nc1cccc([S](=O)=O)c1 + CN(C)C[NH] | 74.6 |
| ethyl | CCc1cccc(S(=O)(=O)NCN(C)C)c1 | CCc1cccc([S](=O)=O)c1 + CN(C)C[NH] | 74.6 |
| cyclopropyl | CN(C)CNS(=O)(=O)c1cccc(C2CC2)c1 | CN(C)C[NH] + O=[S](=O)c1cccc(C2CC2)c1 | 74.0 |

| substituent | molecule | product | bond dissociation enthalpy (kcal/mol) |
| --- | --- | --- | --- |
| amino | NCOCO | NC[O] + [CH2]O | 88.7 |
| methylsulfonyl | CS(=O)(=O)COCO | CS(=O)(=O)C[O] + [CH2]O | 94.0 |
| cyclopropyl | OCOCC1CC1 | [CH2]O + [O]CC1CC1 | 88.8 |
| aminomethyl | NCCOCO | NCC[O] + [CH2]O | 90.9 |
| chloro | OCOCCl | [CH2]O + [O]CCl | 89.1 |
| formyl | O=CCOCO | [O]CC=O + [CH2]O | 90.2 |
| methoxy | COCOCO | COC[O] + [CH2]O | 88.8 |
| carbamoyl | NC(=O)COCO | NC(=O)C[O] + [CH2]O | 88.7 |

### Hydrolysis of the C(=O)-N bond with O

| substituent | molecule | product | reaction enthalpy (kcal/mol) |
| --- | --- | --- | --- |
| ethyl | CCC(N)C(=O)NCC#N | CCC(N)C(=O)O + N#CCN | 5.9 |
| benzyl | N#CCNC(=O)C(N)Cc1ccccc1 | N#CCN + NC(Cc1ccccc1)C(=O)O | 6.9 |
| vinyl | C=CC(N)C(=O)NCC#N | C=CC(N)C(=O)O + N#CCN | 6.2 |
| cyano | N#CCNC(=O)C(N)C#N | N#CC(N)C(=O)O + N#CCN | 6.0 |
| methylsulfonyl | CS(=O)(=O)C(N)C(=O)NCC#N | CS(=O)(=O)C(N)C(=O)O + N#CCN | 8.5 |
| methoxycarbonyl | COC(=O)C(N)C(=O)NCC#N | COC(=O)C(N)C(=O)O + N#CCN | 6.2 |
| carboxy | N#CCNC(=O)C(N)C(=O)O | N#CCN + NC(C(=O)O)C(=O)O | 6.7 |
| chloro | N#CCNC(=O)C(N)Cl | N#CCN + NC(Cl)C(=O)O | 4.7 |